## Geometry, calculated (isolated molecules, Å, at the energy minimum)

28
C11H12FN3O
C 0.084 1.124 -0.244
H 0.466 -0.535 1.007
H -0.307 -2.525 -1.021
C 1.154 -0.822 -1.516
C -0.448 1.056 2.164
C 1.756 -1.287 -2.862
H -0.073 -1.989 -3.945
C 0.548 -2.229 -3.086
C -0.957 0.958 4.479
H -0.984 0.456 5.437
C -0.438 0.335 3.356
C 0.520 0.551 -1.558
H -0.327 2.127 -0.275
C 0.073 0.472 0.924
O -0.666 0.349 -2.371
H -0.043 -0.669 3.401
H 1.848 -0.490 -3.598
C -1.397 2.769 3.261
H -1.626 -0.695 -1.020
H 2.713 -1.793 -2.766
C -0.076 -1.760 -1.759
N -0.941 2.304 2.122
H 1.768 -0.996 -0.637
N -1.451 2.197 4.450
H 0.800 -3.286 -3.105
F -1.880 3.998 3.212
N -1.233 -0.895 -1.940
H 1.117 1.275 -2.111
SMILES: Fc1nccc(/C=C/[C@@H]2ON[C@H]3CC[C@H]32)n1